**Calculated electron affinities of radicals (gas phase, 298.15 K, ±2 kJ/mol)**

{"radical": "N#C[C]1CCC=CC1c1ccco1", "anion": "N#C[C-]1CCC=CC1c1ccco1", "electron_affinity_kj_per_mol": 144}
{"radical": "[CH2]C(=O)Nc1coc(CO)n1", "anion": "[CH2-]C(=O)Nc1coc(CO)n1", "electron_affinity_kj_per_mol": 196}
{"radical": "CC(=O)[N]c1coc(CO)n1", "anion": "CC(=O)[N-]c1coc(CO)n1", "electron_affinity_kj_per_mol": 281}
{"radical": "CC(=O)Nc1coc(C[O])n1", "anion": "CC(=O)Nc1coc(C[O-])n1", "electron_affinity_kj_per_mol": 228}
{"radical": "[C]#CCC=Cc1cccc(O)c1", "anion": "[C-]#CCC=Cc1cccc(O)c1", "electron_affinity_kj_per_mol": 314}
{"radical": "C#CCC=Cc1cccc([O])c1", "anion": "C#CCC=Cc1cccc([O-])c1", "electron_affinity_kj_per_mol": 231}